Bond strengths, calculated (gas phase, 298.15 K, ±0.018 eV)

C=CC#[N+][O-]:

bond  radicals formed         bond dissociation enthalpy (eV)
C-H   [CH]=CC#[N+][O-] + [H]  4.922
C-C   [CH]=C + [C]#[N+][O-]   4.716
C-H   C=[C]C#[N+][O-] + [H]   4.328

C=CCC#[N+][O-]:

bond  radicals formed           bond dissociation enthalpy (eV)
C-H   [CH]=CCC#[N+][O-] + [H]   4.872
C-H   C=[C]CC#[N+][O-] + [H]    4.747
C-C   [CH]=C + [CH2]C#[N+][O-]  3.769
C-C   [CH2]C=C + [C]#[N+][O-]   3.531
C-H   C=C[CH]C#[N+][O-] + [H]   3.377

CC#[N+][O-]:

bond  radicals formed        bond dissociation enthalpy (eV)
C-C   [CH3] + [C]#[N+][O-]   4.224
C-H   [CH2]C#[N+][O-] + [H]  3.867

CC(=O)C#[N+][O-]:

bond  radicals formed             bond dissociation enthalpy (eV)
C-H   [CH2]C(=O)C#[N+][O-] + [H]  4.172
C-C   C[C]=O + [C]#[N+][O-]       3.715
C-C   [CH3] + O=[C]C#[N+][O-]     3.580

COC#[N+][O-]:

bond  radicals formed         bond dissociation enthalpy (eV)
C-H   [CH2]OC#[N+][O-] + [H]  4.367
C-O   C[O] + [C]#[N+][O-]     3.307
C-O   [CH3] + [O]C#[N+][O-]   1.466

COC(=O)C#[N+][O-]:

bond  radicals formed              bond dissociation enthalpy (eV)
C-H   [CH2]OC(=O)C#[N+][O-] + [H]  4.342
C-O   C[O] + O=[C]C#[N+][O-]       4.104
C-C   CO[C]=O + [C]#[N+][O-]       3.993
C-O   [CH3] + [O]C(=O)C#[N+][O-]   3.903